Reaction energies, calculated (isolated molecules, 298.15 K, from a machine-learned potential, ±0.04 eV)

{"reaction": "CC(C)COC(=O)c1cccc(CN)c1 + chlorine, ClCl -> CC(C)COC(=O)c1cccc(C(N)Cl)c1 + hydrogen chloride, Cl", "delta_h_ev": -1.463, "gibbs_energy_of_reaction_ev": -1.415}
{"reaction": "CC(C)COC(=O)c1cccc(CN)c1 + methane, C -> CC(C)COC=O + Cc1cccc(CN)c1", "delta_h_ev": 0.453, "gibbs_energy_of_reaction_ev": 0.290}
{"reaction": "CC(C)COC(=O)c1cccc(CN)c1 + water, O -> CC(C)CO + NCc1cccc(C(=O)O)c1", "delta_h_ev": 0.215, "gibbs_energy_of_reaction_ev": 0.121}
{"reaction": "CC(C)COC(=O)c1cccc(CN)c1 + nitric acid, O[N+](=O)[O-] -> CC(C)COC(=O)c1cc(CN)ccc1[N+](=O)[O-] + water, O", "delta_h_ev": -1.076, "gibbs_energy_of_reaction_ev": -1.012}